Calculated dissociation curves (isolated molecules, molecules kept rigid in the shapes that they have in contact, zero with the same shapes far apart, ±0.4 kJ/mol)

C#CNC(N)=O and Oc1ccccc1, O···H:

distance (Å)  energy (kJ/mol)
1.46          -21.7
1.66          -39.1
1.86          -42.8
2.06          -40.9
2.26          -36.9
2.56          -30.4
2.86          -24.7
3.36          -17.3
3.86          -12.1
4.86          -5.9
5.86          -3.0
7.86          -1.1

O=c1cc[nH]c(=O)[nH]1 and C1=CCC=C1, H···C:

distance (Å)  energy (kJ/mol)
1.95          -15.6
2.15          -27.4
2.35          -30.2
2.55          -28.6
2.75          -25.4
3.05          -19.9
3.35          -15.2
3.85          -9.6
4.35          -6.2
5.35          -2.8
6.35          -1.5
8.35          -0.5